Calculated geometry and vibrations (gas phase, Å, at the energy minimum):

**CC(=O)CC[C@H](O)[C@@H](O)CC#N, C8H13NO3**

Frequencies (harmonic, cm-1): 37, 56, 77, 94, 124, 128, 209, 212, 235, 275, 280, 337, 372, 395, 412, 460, 466, 539, 568, 606, 684, 741, 761, 851, 854, 886, 927, 958, 960, 1017, 1042, 1060, 1086, 1125, 1146, 1200, 1209, 1234, 1267, 1280, 1321, 1350, 1371, 1390, 1394, 1410, 1425, 1432, 1453, 1472, 1475, 1478, 1483, 1487, 1758, 2301, 3028, 3031, 3046, 3048, 3059, 3066, 3082, 3095, 3112, 3119, 3167, 3644, 3757
Zero-point energy: 130.7 kcal/mol
Entropy at 298.15 K (vibrations below 60 cm^-1 counted as 60): 475.3 J/(mol K)
Rotational constants (GHz): 1.603, 0.532, 0.471

25
CC(=O)CC[C@H](O)[C@@H](O)CC#N
H -0.680 2.023 -1.917
C -0.862 -0.499 -3.144
C 0.926 0.661 0.909
N -1.815 -2.364 3.641
C 0.522 1.662 -0.173
C -0.954 -1.704 3.242
O -0.537 -1.207 0.441
H -0.340 -1.106 -3.877
H -1.140 0.390 1.509
C 0.119 -0.848 2.742
H 1.438 2.053 -0.620
C -0.422 1.179 -1.269
O 1.270 -0.279 -2.127
H 0.320 -0.075 3.484
H 0.306 -1.632 0.237
C 0.114 0.099 -2.174
H -1.448 0.276 -3.637
C -0.237 -0.212 1.396
H -1.555 -1.124 -2.579
H 1.028 -1.439 2.624
H 0.037 2.503 0.326
H 1.996 -0.217 -0.452
H -1.367 0.821 -0.859
O 1.983 -0.200 0.517
H 1.298 1.239 1.760

**CC(=O)CC[C@H](O)[C@@H](O)P(C)C, C8H17O3P**

Frequencies (harmonic, cm-1): 37, 42, 73, 83, 117, 144, 164, 176, 186, 212, 224, 228, 244, 282, 301, 325, 391, 420, 454, 508, 531, 613, 625, 682, 692, 724, 740, 784, 816, 837, 885, 913, 922, 944, 974, 994, 1008, 1036, 1076, 1111, 1133, 1188, 1211, 1228, 1259, 1275, 1310, 1319, 1329, 1345, 1364, 1397, 1407, 1424, 1445, 1463, 1469, 1475, 1478, 1482, 1489, 1491, 1501, 1753, 3025, 3031, 3034, 3034, 3040, 3042, 3063, 3099, 3110, 3115, 3122, 3124, 3124, 3150, 3167, 3706, 3786
Zero-point energy: 155.1 kcal/mol
Entropy at 298.15 K (vibrations below 60 cm^-1 counted as 60): 514.9 J/(mol K)
Rotational constants (GHz): 1.689, 0.376, 0.363

29
CC(=O)CC[C@H](O)[C@@H](O)P(C)C
O 2.794 0.188 -1.493
C 0.083 0.062 -0.155
H 3.298 2.512 -2.332
H 0.850 -0.893 -2.744
H -0.971 -2.473 2.499
C 0.716 0.182 -2.640
H 0.749 -2.035 2.366
H -2.259 -0.246 4.357
H 2.537 2.058 -3.877
H 1.602 -1.082 -0.524
H -2.933 -0.841 2.823
H 0.382 0.587 -3.595
H -1.248 -0.107 -1.832
H -1.739 0.834 0.650
O -1.927 -1.159 0.384
C -0.191 -1.801 2.859
C 2.394 2.135 -2.799
O 0.726 -1.206 -0.134
H -0.071 -1.952 3.932
C -2.324 -0.064 3.285
C 2.047 0.780 -2.252
H 0.759 0.822 0.249
H -0.618 1.514 -1.562
C -1.119 -0.059 0.774
H -2.801 0.904 3.137
P -0.629 -0.042 2.578
C -0.351 0.454 -1.569
H -1.319 -1.894 0.248
H 1.565 2.824 -2.635

**CC(=O)N[C@H](O)[C@H](O)CC#N, C6H10N2O3**

Frequencies (harmonic, cm-1): 51, 57, 69, 87, 132, 135, 164, 228, 265, 350, 362, 385, 429, 432, 482, 521, 576, 611, 633, 718, 755, 834, 902, 942, 999, 1015, 1048, 1066, 1099, 1137, 1153, 1229, 1254, 1276, 1295, 1373, 1387, 1403, 1412, 1427, 1452, 1467, 1483, 1497, 1558, 1730, 2300, 3035, 3050, 3058, 3075, 3125, 3136, 3166, 3618, 3744, 3796
Zero-point energy: 105.8 kcal/mol
Entropy at 298.15 K (vibrations below 60 cm^-1 counted as 60): 458.2 J/(mol K)
Rotational constants (GHz): 1.485, 0.863, 0.626

21
CC(=O)N[C@H](O)[C@H](O)CC#N
H -0.491 -0.195 0.932
H -2.801 -0.058 1.229
C 1.816 0.204 -0.137
N -0.600 -0.202 -0.068
O 0.848 -1.441 -1.464
H -3.082 -1.700 0.628
H 2.004 -1.602 0.489
C 0.857 1.700 1.622
C -2.952 -0.659 0.336
O -1.883 -0.817 -1.808
C 0.565 -0.175 -0.914
H 1.532 2.340 -0.250
N 0.113 1.768 2.503
C -1.790 -0.566 -0.613
H 2.787 1.815 0.872
H 2.630 0.199 -0.867
C 1.789 1.590 0.498
O 2.061 -0.728 0.890
H -3.851 -0.339 -0.182
H 0.385 0.544 -1.717
H 0.065 -1.678 -1.978